# Calculated electron affinities of radicals (isolated molecules, 298.15 K, from a machine-learned potential, ±2 kJ/mol)

radical: anion | electron affinity (kJ/mol)
- C=C[C]1CC(C)OC1=O: C=C[C-]1CC(C)OC1=O | 177.7
- [CH2]C(=O)C=CC(F)F: [CH2-]C(=O)C=CC(F)F | 237.8